# Conformers, computed (isolated molecules, atoms numbered as in the SMILES, hydrogens last, from a machine-learned potential, ±0.004 eV)

## 2-(4-methoxyphenyl)thiophene (COc1ccc(-c2cccs2)cc1)

{"conformer": "1", "shape": "C1-O2-C3-C4 1°; C5-C6-C7-C8 -150°", "delta_e_ev": 0.000}
{"conformer": "2", "shape": "C1-O2-C3-C4 -2°; C5-C6-C7-C8 29°", "delta_e_ev": 0.003}

## COc1ccc(Cc2ccccc2)cc1

{"conformer": "1", "shape": "C1-O2-C3-C4 1°; C5-C6-C7-C8 -126°; C6-C7-C8-C9 57°", "delta_e_ev": 0.000}
{"conformer": "2", "shape": "C1-O2-C3-C4 -180°; C5-C6-C7-C8 64°; C6-C7-C8-C9 65°", "delta_e_ev": 0.003}
{"conformer": "3", "shape": "C1-O2-C3-C4 2°; C5-C6-C7-C8 137°; C6-C7-C8-C9 -60°", "delta_e_ev": 0.003}
{"conformer": "4", "shape": "C1-O2-C3-C4 0°; C5-C6-C7-C8 42°; C6-C7-C8-C9 -112°", "delta_e_ev": 0.005}
{"conformer": "5", "shape": "C1-O2-C3-C4 -179°; C5-C6-C7-C8 -117°; C6-C7-C8-C9 63°", "delta_e_ev": 0.008}

## COc1ccc(O)cc1

{"conformer": "1", "shape": "C1-O2-C3-C4 0°; C5-C6-O7-H15 1°", "delta_e_ev": 0.000}
{"conformer": "2", "shape": "C1-O2-C3-C4 1°; C5-C6-O7-H15 -180°", "delta_e_ev": 0.002}